Tautomers, computed (isolated molecules, 298.15 K, ±0.4 kcal/mol):

{"tautomer_a": "CC(=O)N=C=[N+]([O-])O", "tautomer_b": "CC(=O)N=C[N+](=O)[O-]", "delta_h_a_to_b_kcal_per_mol": -37.8, "delta_g_a_to_b_kcal_per_mol": -36.8, "b_at_equilibrium": ">99"}
{"tautomer_a": "C=C(O)N=C=[N+]([O-])O", "tautomer_b": "CC(=O)N=C[N+](=O)[O-]", "delta_h_a_to_b_kcal_per_mol": -52.1, "delta_g_a_to_b_kcal_per_mol": -51.8, "b_at_equilibrium": ">99"}
{"tautomer_a": "C=C(O)N=C[N+](=O)[O-]", "tautomer_b": "CC(=O)N=C[N+](=O)[O-]", "delta_h_a_to_b_kcal_per_mol": -13.9, "delta_g_a_to_b_kcal_per_mol": -14.5, "b_at_equilibrium": ">99"}
{"tautomer_a": "OC(=C1CC1)c1ccncc1", "tautomer_b": "O=C(c1ccncc1)C1CC1", "delta_h_a_to_b_kcal_per_mol": -20.3, "delta_g_a_to_b_kcal_per_mol": -20.1, "b_at_equilibrium": ">99"}